# Heats of reaction (calculated, isolated molecules, 298.15 K, from a machine-learned potential, ±3 kJ/mol)

{"reaction": "CN(C)c1nc(C(F)(F)F)co1 + ClCl ⇌ CN(CCl)c1nc(C(F)(F)F)co1 + Cl", "heat_of_reaction_kj_per_mol": -129.6, "gibbs_energy_of_reaction_kj_per_mol": -125.3}
{"reaction": "CN(C)c1nc(C(F)(F)F)co1 + C ⇌ Cc1coc(N(C)C)n1 + FC(F)F", "heat_of_reaction_kj_per_mol": 11.1, "gibbs_energy_of_reaction_kj_per_mol": 3.8}
{"reaction": "C#CN(N)c1onnc1N(C)c1cnc2cccnc2c1 + ClCl ⇌ C#CN(N)c1onnc1N(CCl)c1cnc2cccnc2c1 + Cl", "heat_of_reaction_kj_per_mol": -130.8, "gibbs_energy_of_reaction_kj_per_mol": -126.7}
{"reaction": "C#CN(N)c1onnc1N(C)c1cnc2cccnc2c1 + ClCl ⇌ C#CN(N)c1onnc1N(C)c1cnc2cc(Cl)cnc2c1 + Cl", "heat_of_reaction_kj_per_mol": -119.6, "gibbs_energy_of_reaction_kj_per_mol": -118.2}
{"reaction": "CC(C)(C)C1CCCCC1C(=O)O + CO ⇌ COC(=O)C1CCCCC1C(C)(C)C + O", "heat_of_reaction_kj_per_mol": -22.9, "gibbs_energy_of_reaction_kj_per_mol": -17.4}
{"reaction": "CC(C)(C)C1CCCCC1C(=O)O ⇌ CC(C)(C)C1CCCCC1 + O=C=O", "heat_of_reaction_kj_per_mol": -31.8, "gibbs_energy_of_reaction_kj_per_mol": -78.9}
{"reaction": "NCc1cccnc1CN + O[N+](=O)[O-] ⇌ NCc1ccc([N+](=O)[O-])nc1CN + O", "heat_of_reaction_kj_per_mol": -123.3, "gibbs_energy_of_reaction_kj_per_mol": -117.7}
{"reaction": "NCc1cccnc1CN + ClCl ⇌ NCc1cccnc1C(N)Cl + Cl", "heat_of_reaction_kj_per_mol": -146.5, "gibbs_energy_of_reaction_kj_per_mol": -143.9}